## Geometry (calculated, gas phase, Å, at the energy minimum)

### COc1ccc(NC(=O)NS)cc1, C8H10N2O2S

23
COc1ccc(NC(=O)NS)cc1 C8H10N2O2S
C 0.3471 -0.8303 1.2001
S 0.3175 3.4886 3.6183
H 0.6380 -2.9431 0.9569
O -0.6554 3.1606 -0.0816
C -0.3136 2.7962 1.0257
H -1.2219 -2.9025 -3.0550
N 0.0110 1.5299 1.3916
H 0.2537 1.3970 2.3597
O 0.1156 -3.2174 -1.5004
H -0.5778 1.3031 -1.2550
H 0.4893 -2.6080 -3.4483
C 0.0050 0.3773 0.5827
H 1.6438 3.6198 3.4207
H 0.5935 -0.8427 2.2544
N -0.2423 3.7332 2.0605
C -0.3113 0.3800 -0.7695
C 0.3750 -2.0093 0.4822
C -0.2839 -0.8128 -1.4949
H -0.4177 4.6725 1.7464
C 0.0595 -2.0082 -0.8772
C -0.1977 -3.2360 -2.8781
H -0.5346 -0.7801 -2.5437
H -0.0930 -4.2679 -3.1953

Rotational constants (GHz): 2.248, 0.276, 0.247

### CC(=O)Nc1cc2cccc(C3CC3)c2[nH]1, C13H14N2O

30
CC(=O)Nc1cc2cccc(C3CC3)c2[nH]1 C13H14N2O
H 1.6162 2.5918 1.7677
N 0.1879 -2.7934 0.8637
H -1.2055 3.3077 -2.0351
O 1.0493 -1.5421 2.5533
C -0.2271 -1.7691 0.0133
C -1.5692 0.0217 -2.8415
H 0.0325 -3.7271 0.5305
H 0.8988 -3.8533 3.7988
H 2.2878 -4.0020 2.7307
H 0.5834 4.6373 0.7133
C -1.1521 2.2335 -1.9183
H 0.9692 3.9636 -0.9357
C 1.2032 -3.9163 2.7580
N -0.0882 -0.4565 0.3684
C -0.1263 2.5592 0.3733
H 1.9866 1.9408 0.1043
C 0.8104 -2.6361 2.0679
C -0.8013 -1.8810 -1.2256
H -1.9313 -0.6075 -3.6427
H -2.0327 1.8510 -3.8411
H 0.3450 -0.1691 1.2307
H -1.0243 -2.7984 -1.7430
C -0.6164 1.7148 -0.7482
C 1.3409 2.5443 0.7252
C -0.5704 0.3219 -0.6581
H 0.7653 -4.8018 2.3028
C -1.6226 1.4004 -2.9481
C 0.7240 3.7634 0.0965
C -1.0300 -0.5399 -1.6765
H -0.8029 2.6424 1.2154

Rotational constants (GHz): 0.877, 0.366, 0.263

### O=Cc1cscc1S, C5H4OS2

12
O=Cc1cscc1S C5H4OS2
C 0.0550 0.0449 0.4517
C -0.0843 1.3568 0.8434
C 0.3393 -0.9880 1.4459
S -0.0037 -1.6133 -1.8671
H -0.5400 1.2610 -2.6251
S -0.4115 2.3848 -0.4611
C -0.1129 -0.1132 -0.9662
H 0.4313 -0.6080 2.4775
O 0.4716 -2.1743 1.2187
C -0.3722 1.0832 -1.5762
H -0.0035 1.7409 1.8476
H 0.2308 -2.3749 -0.7892

Rotational constants (GHz): 2.284, 1.239, 0.803